**Deprotonation enthalpies (computed, isolated molecules, 298.15 K, ±3 kJ/mol)**

C#CCOC(=O)c1cccc(O)c1

ion formed,atom,deprotonation enthalpy (kJ/mol)
C#CCOC(=O)c1cccc([O-])c1,O,1431
[C-]#CCOC(=O)c1cccc(O)c1,C,1541

C#CCOC(=O)c1cccc(OC(C)=O)c1

ion formed,atom,deprotonation enthalpy (kJ/mol)
C#CCOC(=O)c1cccc(OC([CH2-])=O)c1,C,1496
[C-]#CCOC(=O)c1cccc(OC(C)=O)c1,C,1543

C#CCOC(=O)c1cccc(OC)c1

ion formed,atom,deprotonation enthalpy (kJ/mol)
[C-]#CCOC(=O)c1cccc(OC)c1,C,1543

C#CCOC(=O)c1cccc(S(C)(=O)=O)c1

ion formed,atom,deprotonation enthalpy (kJ/mol)
C#CCOC(=O)c1cccc(S([CH2-])(=O)=O)c1,C,1502
[C-]#CCOC(=O)c1cccc(S(C)(=O)=O)c1,C,1529